Reaction thermochemistry (calculated, gas phase, 298.15 K, from a machine-learned potential, ±3 kJ/mol):

reaction: reaction enthalpy (kJ/mol), ΔG (kJ/mol), log10 K
CC(=O)NCNC(=O)CC=O + ClCl = O=CCC(=O)NCNC(=O)CCl + Cl: -110.2, -104.9, 18.4
C=CCC=CC(=O)CCl + CN = C=CCC=CC(CCl)=NC + O: -9.9, -2.3, 0.4